Computed enthalpies of homolysis of N#CCCSSCc1ccc(F)cc1 (isolated molecules, 298.15 K, machine-learned potential, ±0.03 eV)

| bond | radicals formed | enthalpy of homolysis (eV) |
| --- | --- | --- |
| C-F | N#CCCSSCc1cc[c]cc1 + [F] (fluorine atom) | 5.451 |
| C-C | [C]#N + [CH2]CSSCc1ccc(F)cc1 | 5.169 |
| C-H | N#CCCSSCc1c[c]c(F)cc1 + [H] (hydrogen atom) | 4.976 |
| C-H | N#CCCSSCc1[c]cc(F)cc1 + [H] (hydrogen atom) | 4.895 |
| C-C | [CH2]SSCCC#N + Fc1cc[c]cc1 | 4.327 |
| C-H | N#CC[CH]SSCc1ccc(F)cc1 + [H] (hydrogen atom) | 4.120 |
| C-H | N#C[CH]CSSCc1ccc(F)cc1 + [H] (hydrogen atom) | 3.999 |
| C-H | N#CCCSS[CH]c1ccc(F)cc1 + [H] (hydrogen atom) | 3.765 |
| C-C | [CH2]C#N + [CH2]SSCc1ccc(F)cc1 | 3.382 |
| S-S | N#CCC[S] + Fc1ccc(C[S])cc1 | 2.990 |
| C-S | [CH2]CC#N + Fc1ccc(CS[S])cc1 | 2.655 |
| C-S | N#CCCS[S] + [CH2]c1ccc(F)cc1 | 2.155 |